**Reaction energies, calculated (gas phase, 298.15 K, ±4 kJ/mol)**

reaction,type,reaction enthalpy (kJ/mol),ΔG (kJ/mol),log10 K
CP(CO)c1nn[nH]n1 + ClCl (chlorine) -> OCP(CCl)c1nn[nH]n1 + Cl (hydrogen chloride),chlorination of a saturated carbon,-105.4,-103.4,18.1
CP(COCCCc1ccc([Si](C)(C)C)cc1)c1ccc[nH]1 + C (methane) -> CCOCP(C)c1ccc[nH]1 + CCc1ccc([Si](C)(C)C)cc1,exchange of groups with methane,35.7,13.2,-2.3
CP(CS(C)(=O)=O)C1(Cc2nnon2)CCC1 + C (methane) -> CP(CS(C)(=O)=O)C1(C)CCC1 + Cc1nnon1,exchange of groups with methane,4.5,-10.2,1.8